Geometry and vibrations of C#CCC(=C)CO/C=C/c1ccc(F)cc1, C14H13FO (calculated, gas phase, Å, at the energy minimum):

29
C14H13FO
C -1.81 4.02 4.67
C -1.47 3.16 3.89
C -1.06 2.13 2.95
C -1.12 2.54 1.50
C -1.46 3.76 1.08
C -0.80 1.45 0.53
O 0.44 0.87 0.89
C 0.85 -0.19 0.15
C 0.24 -0.71 -0.92
C 0.75 -1.88 -1.64
C 1.53 -2.87 -1.02
C 2.02 -3.95 -1.74
C 1.71 -4.06 -3.08
F 2.17 -5.11 -3.77
C 0.92 -3.12 -3.73
C 0.45 -2.04 -3.00
H -2.11 4.77 5.36
H -0.04 1.81 3.18
H -1.69 1.24 3.09
H -1.47 4.00 0.03
H -1.74 4.53 1.78
H -0.74 1.85 -0.49
H -1.57 0.68 0.55
H 1.78 -0.58 0.54
H -0.66 -0.26 -1.32
H 1.74 -2.80 0.04
H 2.62 -4.72 -1.26
H 0.70 -3.24 -4.77
H -0.16 -1.29 -3.49

Harmonic vibrations (cm^-1): 22, 27, 46, 61, 91, 98, 142, 164, 175, 213, 290, 324, 350, 377, 397, 406, 422, 429, 469, 495, 528, 566, 644, 645, 653, 656, 722, 729, 812, 816, 827, 854, 858, 894, 938, 952, 955, 961, 973, 982, 997, 1014, 1033, 1052, 1112, 1178, 1192, 1238, 1254, 1261, 1270, 1280, 1305, 1322, 1341, 1362, 1380, 1404, 1444, 1457, 1473, 1510, 1552, 1635, 1658, 1694, 1714, 2181, 2996, 3032, 3064, 3078, 3153, 3182, 3189, 3193, 3201, 3215, 3216, 3247, 3464
Zero-point energy: 143.7 kcal/mol
Entropy at 298.15 K (vibrations below 60 cm^-1 counted as 60): 525.4 J/(mol K)
Rotational constants (GHz): 2.457, 0.143, 0.137